**Conformers, computed (isolated molecules, atoms numbered as in the SMILES, hydrogens last, from a machine-learned potential, ±0.4 kJ/mol)**

**C=C[C@@H]1NC[C@@H](C)[C@H]1CNc1c[nH]c(OCC)c1**

conformer: shape | energy above the lowest (kJ/mol)
- 1: C1-C2-C3-N4 -129°; C6-C8-C9-N10 -66°; C8-C9-N10-C11 -179°; C9-N10-C11-C12 -13°; N13-C14-O15-C16 -177° | 0.0
- 2: C1-C2-C3-N4 -123°; C6-C8-C9-N10 -165°; C8-C9-N10-C11 67°; C9-N10-C11-C12 21°; N13-C14-O15-C16 -179° | 0.1
- 3: C1-C2-C3-N4 -116°; C6-C8-C9-N10 56°; C8-C9-N10-C11 170°; C9-N10-C11-C12 -152°; N13-C14-O15-C16 178°; hydrogen bond N10-H···N4 2.15 Å | 0.2
- 4: C1-C2-C3-N4 -129°; C6-C8-C9-N10 -65°; C8-C9-N10-C11 -178°; C9-N10-C11-C12 -11°; N13-C14-O15-C16 176° | 0.4
- 5: C1-C2-C3-N4 10°; C6-C8-C9-N10 -65°; C8-C9-N10-C11 -178°; C9-N10-C11-C12 -12°; N13-C14-O15-C16 180° | 0.8

**C=C[C@@H]1NC[C@H](C)[C@@H]1CNc1c[nH]c(OCC)c1**

- 1: C1-C2-C3-N4 -127°; C6-C8-C9-N10 -56°; C8-C9-N10-C11 -170°; C9-N10-C11-C12 -14°; N13-C14-O15-C16 -177°; hydrogen bond N10-H···N4 2.13 Å | 0.0
- 2: C1-C2-C3-N4 -127°; C6-C8-C9-N10 -56°; C8-C9-N10-C11 -170°; C9-N10-C11-C12 -13°; N13-C14-O15-C16 175°; hydrogen bond N10-H···N4 2.13 Å | 0.2
- 3: C1-C2-C3-N4 3°; C6-C8-C9-N10 -54°; C8-C9-N10-C11 -174°; C9-N10-C11-C12 148°; N13-C14-O15-C16 180°; hydrogen bond N10-H···N4 2.18 Å | 3.9
- 4: C1-C2-C3-N4 3°; C6-C8-C9-N10 -55°; C8-C9-N10-C11 -172°; C9-N10-C11-C12 148°; N13-C14-O15-C16 -173°; hydrogen bond N10-H···N4 2.18 Å | 7.6
- 5: C1-C2-C3-N4 -123°; C6-C8-C9-N10 68°; C8-C9-N10-C11 179°; C9-N10-C11-C12 13°; N13-C14-O15-C16 -180° | 8.9

**C=C[C@@H]1NC[C@H](C)[C@H]1CNc1c[nH]c(OCC)c1**

- 1: C1-C2-C3-N4 -111°; C6-C8-C9-N10 -172°; C8-C9-N10-C11 68°; C9-N10-C11-C12 22°; N13-C14-O15-C16 179° | 0.0
- 2: C1-C2-C3-N4 7°; C6-C8-C9-N10 -66°; C8-C9-N10-C11 -178°; C9-N10-C11-C12 -13°; N13-C14-O15-C16 -179° | 1.2
- 3: C1-C2-C3-N4 -124°; C6-C8-C9-N10 -170°; C8-C9-N10-C11 -178°; C9-N10-C11-C12 -10°; N13-C14-O15-C16 178° | 1.9
- 4: C1-C2-C3-N4 -13°; C6-C8-C9-N10 178°; C8-C9-N10-C11 178°; C9-N10-C11-C12 -13°; N13-C14-O15-C16 179° | 6.7
- 5: C1-C2-C3-N4 -127°; C6-C8-C9-N10 -64°; C8-C9-N10-C11 -177°; C9-N10-C11-C12 146°; N13-C14-O15-C16 -178° | 10.0